# Calculated reaction energies (gas phase, 298.15 K, ±0.8 kcal/mol)

{"reaction": "CN(C)C(=O)c1ccccc1F + O[N+](=O)[O-] ⇌ CN(C)C(=O)c1ccc([N+](=O)[O-])cc1F + O", "type": "nitration of the aromatic ring with nitric acid", "reaction_enthalpy_kcal_per_mol": -28.7, "delta_g_kcal_per_mol": -27.4}
{"reaction": "CN(C)C(=O)c1ccccc1F + ClCl ⇌ CN(CCl)C(=O)c1ccccc1F + Cl", "type": "chlorination of a saturated carbon", "reaction_enthalpy_kcal_per_mol": -30.3, "delta_g_kcal_per_mol": -29.5}